Computed isomers (isolated molecules, 298.15 K)

**C11H10F3NO2 (±1.1 kJ/mol)**

isomer: enthalpy above the lowest of these (kJ/mol)
O=C(CCO)/N=C/c1ccc(C(F)(F)F)cc1: 0
O=C(CCO)/N=C\c1ccc(C(F)(F)F)cc1: 12

**C3H9NSSi (±1.2 kJ/mol)**

CS[C@@H]1N[C@H]1[SiH3]: 0
CS[N@@]1C[C@H]1[SiH3]: 44

**C8H12O2S (±0.9 kJ/mol)**

COC(=O)/C=C/[C@@H]1C[C@H]1SC: 0
COC(=O)/C=C/[C@@H]1C[C@@H]1SC: 2
COC(=O)/C=C\[C@@H]1C[C@H]1SC: 4
COC(=O)/C=C\[C@@H]1C[C@@H]1SC: 6

**C6H12BrNO2S (±0.9 kJ/mol)**

CO[C@@]1(Br)CCN[C@@H](CO)S1: 0
CO[C@@]1(Br)CCN[C@H](CO)S1: 11

**C8H10O2S (±0.9 kJ/mol)**

C=C[C@@H](S/C=C/C=O)C(C)=O: 0
C=C[C@@H](S/C=C\C=O)C(C)=O: 2

**C9H7F4N3O3 (±1.2 kJ/mol)**

CC(=O)[C@@](C)(Oc1noc(F)n1)[C@@H](C#N)C(F)(F)F: 0
CC(=O)[C@@](C)(Oc1noc(F)n1)[C@H](C#N)C(F)(F)F: 3

**C6H5N5O (±2 kJ/mol)**

[N-]=[N+]=Nc1ncccc1C(N)=O: 0
COc1cnc2cnnnc2n1: 128
C(=C/c1nnc[nH]1)/c1conn1: 159
COc1cc2nncnc2nn1: 177
COc1cnnc2nncnc12: 202

**C12H18FNO3S (±3 kJ/mol)**

O=C(O)[C@@H]1OCC[C@@H]2[C@@H](F)CS[C@@H]3CCNC[C@]231: 0
CC(C)[C@@H](C)OCc1ncc(S(C)(=O)=O)cc1F: 102